Calculated bonds broken and formed (gas phase, 298.15 K, bond dissociation enthalpies in kcal/mol, ±0.5 kcal/mol)

CCCCCF + BrBr → CCBr + FCCCBr: ΔH -7.6 kcal/mol
  broken: C-C in CCCCCF 88.7, Br-Br in BrBr 46.0
  formed: C-Br in CCBr 70.9, C-Br in FCCCBr 71.4

Fc1nnc(Cl)c(Cl)n1 + C → Cc1nc(F)nnc1Cl + Cl: ΔH -11.2 kcal/mol
  broken: C-Cl in Fc1nnc(Cl)c(Cl)n1 90.6, C-H in C 104.7
  formed: C-C in Cc1nc(F)nnc1Cl 103.5, Cl-H in Cl 103.0

COC(=O)CC(=O)N(C)CC(C)(C)C + N → CN + COC(=O)CC(=O)N(C)CC(C)C: ΔH 12.2 kcal/mol
  broken: C-C in COC(=O)CC(=O)N(C)CC(C)(C)C 86.0, N-H in N 107.2
  formed: C-N in CN 84.2, C-H in COC(=O)CC(=O)N(C)CC(C)C 96.8

FC(F)(F)c1cscc1Cl + F → Fc1cscc1Cl + FC(F)F: ΔH 16.9 kcal/mol
  broken: C-C in FC(F)(F)c1cscc1Cl 112.5, F-H in F 136.3
  formed: C-F in Fc1cscc1Cl 125.3, C-H in FC(F)F 106.6

C#CCC(=C=O)CC(N)=O + OO → NO + C#CCC(=C=O)CC(=O)O: ΔH -24.0 kcal/mol
  broken: N-C in C#CCC(=C=O)CC(N)=O 98.5, O-O in OO 50.1
  formed: N-O in NO 63.6, C-O in C#CCC(=C=O)CC(=O)O 109.0